# Geometry (calculated, gas phase, Å, at the energy minimum)

## C[C@H]1[C@@H](CN(C)c2ccno2)[C@H](CO)[C@H](N)[C@H]2[C@H](CO)CC[C@H]12, C17H29N3O3

Rotational constants (GHz): 0.463, 0.146, 0.127

52
C[C@H]1[C@@H](CN(C)c2ccno2)[C@H](CO)[C@H](N)[C@H]2[C@H](CO)CC[C@H]12
C 1.7840 -1.4997 -1.4923
C 0.8667 -1.1442 -0.3280
C 1.0736 0.2963 0.1826
C 0.9750 1.3568 -0.9286
N 2.2573 1.6222 -1.5712
C 2.2259 1.8605 -3.0070
C 3.1160 2.3939 -0.8422
C 3.1086 2.8216 0.4588
C 4.3245 3.5385 0.5616
N 5.0060 3.5634 -0.5520
O 4.2246 2.8222 -1.4651
C 0.1112 0.6161 1.3378
C 0.5168 -0.1413 2.6066
O -0.1183 0.3403 3.7722
C -1.3596 0.3944 0.9266
N -2.2318 0.7471 2.0517
C -1.5597 -1.0444 0.4762
C -2.9014 -1.4907 -0.1272
C -4.0763 -1.7236 0.7996
O -4.7009 -0.4812 1.1215
C -2.5319 -2.8172 -0.8363
C -1.0073 -2.7839 -1.0738
C -0.5968 -1.3695 -0.6710
H 2.8228 -1.2665 -1.2625
H 1.5127 -0.9475 -2.3933
H 1.7135 -2.5618 -1.7251
H 1.1143 -1.8148 0.5022
H 2.0907 0.3594 0.5781
H 0.2912 1.0371 -1.7134
H 0.5683 2.2883 -0.5133
H 1.6846 1.0453 -3.4806
H 1.7339 2.8061 -3.2566
H 3.2376 1.8798 -3.3984
H 2.3675 2.6528 1.2163
H 4.7299 4.0488 1.4198
H 0.2191 1.6802 1.5836
H 1.5896 -0.0082 2.7572
H 0.3412 -1.2157 2.4931
H -1.0621 0.3580 3.5510
H -1.5619 1.0308 0.0506
H -3.1995 0.5542 1.8170
H -2.1584 1.7414 2.2329
H -1.3391 -1.7125 1.3190
H -3.2106 -0.7510 -0.8730
H -3.7374 -2.2337 1.7072
H -4.7996 -2.3689 0.2938
H -5.4530 -0.6583 1.6893
H -2.8029 -3.6614 -0.1995
H -3.0930 -2.9286 -1.7628
H -0.7413 -3.0236 -2.1018
H -0.5008 -3.5057 -0.4291
H -0.8633 -0.7015 -1.5023

## C1N[C@H]2CCS[C@H]2O1, C5H9NOS

Rotational constants (GHz): 2.988, 1.769, 1.306

17
C1N[C@H]2CCS[C@H]2O1
C 0.8821 0.9186 1.6568
N 1.0739 -0.2470 0.8118
C 0.5416 0.1551 -0.4926
C -0.0966 -1.0224 -1.2161
C -1.4587 -1.2297 -0.5721
S -2.1632 0.4383 -0.4872
C -0.5636 1.1653 -0.0822
O -0.4056 1.3688 1.3173
H 0.8887 0.6572 2.7119
H 1.6210 1.7120 1.4645
H 2.0497 -0.5039 0.7450
H 1.2889 0.6553 -1.1170
H 0.5341 -1.9083 -1.1337
H -0.2266 -0.7804 -2.2712
H -1.3619 -1.6441 0.4289
H -2.1218 -1.8553 -1.1644
H -0.4819 2.1204 -0.5997

## C1N[C@H]2CCS[C@@H]2O1, C5H9NOS

Rotational constants (GHz): 3.229, 1.602, 1.143

17
C1N[C@H]2CCS[C@@H]2O1
C 0.4231 2.1466 -0.6900
N 0.0349 0.9457 -1.4208
C -0.3492 0.0903 -0.3068
C -0.4859 -1.4076 -0.3358
C -0.6468 -1.7612 1.1633
S 0.1727 -0.4489 2.1965
C 0.7492 0.3698 0.6900
O 0.8929 1.7642 0.6433
H -0.4430 2.7888 -0.5442
H 1.2128 2.6862 -1.2065
H 0.8528 0.5546 -1.8758
H -1.2661 0.5160 0.1126
H 0.4149 -1.8682 -0.7442
H -1.3433 -1.7587 -0.9058
H -1.6974 -1.7827 1.4432
H -0.2051 -2.7238 1.4034
H 1.6835 -0.1112 0.3775

## CC(=O)N(C(C)=O)[C@H]1[C@H](Cl)C[C@@H](OCOC(F)(F)F)C[C@@H]1NO, C12H18ClF3N2O5

Rotational constants (GHz): 0.455, 0.124, 0.114

41
CC(=O)N(C(C)=O)[C@H]1[C@H](Cl)C[C@@H](OCOC(F)(F)F)C[C@@H]1NO
C -3.3780 -2.5634 -0.2243
C -2.3376 -1.4715 -0.2695
O -1.9929 -0.9950 -1.3280
N -1.6755 -1.1041 0.9155
C -2.2774 -1.0065 2.1674
C -3.7759 -1.1111 2.2826
O -1.6118 -0.7743 3.1606
C -0.3072 -0.5754 0.8145
C 0.5780 -1.3649 -0.1395
Cl 0.5639 -3.1012 0.3117
C 2.0002 -0.8375 -0.0988
C 2.0278 0.6375 -0.4824
O 1.5432 0.8001 -1.8267
C 2.4789 0.6674 -2.8262
O 2.9111 1.9323 -3.3581
C 3.7568 2.6672 -2.6278
F 3.1735 3.2335 -1.5648
F 4.2355 3.6338 -3.3888
F 4.7899 1.9527 -2.1566
C 1.1285 1.4541 0.4208
C -0.3014 0.9182 0.4527
N -1.1711 1.6219 1.3944
O -0.5037 1.7549 2.6565
H -3.2619 -3.2193 0.6318
H -4.3802 -2.1417 -0.2285
H -3.2524 -3.1327 -1.1408
H -4.2874 -0.6462 1.4451
H -4.0458 -0.6038 3.2027
H -4.0900 -2.1491 2.3596
H 0.1071 -0.6858 1.8163
H 0.1930 -1.3221 -1.1517
H 2.4118 -0.9529 0.9059
H 2.6217 -1.4234 -0.7768
H 3.0510 1.0111 -0.4179
H 3.3555 0.1067 -2.4992
H 2.0117 0.1990 -3.6849
H 1.5329 1.4326 1.4328
H 1.1258 2.4908 0.0835
H -0.7703 1.0357 -0.5254
H -1.2659 2.5824 1.0852
H -0.9113 1.0500 3.1770

## O=C(O)[C@H](CC(F)(F)F)c1ccncc1, C9H8F3NO2

Rotational constants (GHz): 1.022, 0.362, 0.323

23
O=C(O)[C@H](CC(F)(F)F)c1ccncc1
O 2.5689 -0.0821 -0.2512
C 1.7443 -0.4239 0.5539
O 2.0060 -0.5904 1.8593
C 0.2785 -0.6580 0.2440
C 0.1126 -1.2829 -1.1409
C 0.4233 -2.7556 -1.1458
F -0.4473 -3.4430 -0.3913
F 1.6444 -3.0178 -0.6640
F 0.3611 -3.2585 -2.3809
C -0.4404 0.6737 0.3152
C -0.0436 1.7525 -0.4710
C -0.7583 2.9403 -0.3861
N -1.8151 3.1196 0.4111
C -2.1833 2.0808 1.1621
C -1.5355 0.8502 1.1514
H 2.9398 -0.3768 1.9843
H -0.1356 -1.3145 1.0077
H 0.7738 -0.7945 -1.8539
H -0.9151 -1.1729 -1.4814
H 0.8125 1.6768 -1.1270
H -0.4675 3.7918 -0.9873
H -3.0395 2.2382 1.8054
H -1.8842 0.0471 1.7865

## CP(C)COS(C)(=O)=O, C4H11O3PS

Rotational constants (GHz): 2.339, 0.691, 0.670

20
CP(C)COS(C)(=O)=O
C -2.0973 0.2233 -1.1556
P -1.8661 0.8990 0.5307
C -2.1519 -0.6136 1.5270
C -0.0246 0.9454 0.5751
O 0.5737 -0.3434 0.2649
S 1.6360 -0.4451 -0.8980
C 3.1325 -0.0239 -0.0742
O 1.6754 -1.8189 -1.2492
O 1.3636 0.5565 -1.8758
H -3.1591 0.0368 -1.3119
H -1.7674 0.9552 -1.8915
H -1.5461 -0.7047 -1.3055
H -3.2116 -0.8617 1.4867
H -1.8928 -0.4234 2.5678
H -1.5716 -1.4574 1.1572
H 0.3134 1.2200 1.5739
H 0.3197 1.6871 -0.1443
H 3.3025 -0.7441 0.7196
H 3.0461 0.9858 0.3178
H 3.9256 -0.0728 -0.8148